Bond strengths of NN1CCN(F)CC1 (computed, gas phase, 298.15 K, some bonds left out, from a machine-learned potential, ±0.5 kcal/mol):

bond: radicals formed | bond dissociation enthalpy (kcal/mol)
N-N: [NH2] (amino radical) + FN1CC[N]CC1 | 63.4
F-N: NN1CC[N]CC1 + [F] (fluorine atom) | 71.5
N-H: [NH]N1CCN(F)CC1 + [H] (hydrogen atom) | 82.1
C-H: NN1[CH]CN(F)CC1 + [H] (hydrogen atom) | 94.1